Conformers, calculated (isolated molecules, atoms numbered as in the SMILES, hydrogens last, from a machine-learned potential, ±0.4 kJ/mol):

**NC(=O)C/C=C\CC=O**

conformer,shape,ΔE (kJ/mol)
1,H10-N1-C2-O3 4°; N1-C2-C4-C5 -51°; C2-C4-C5-C6 120°; C5-C6-C7-C8 -84°; C6-C7-C8-O9 15°; hydrogen bond N1-H···O9 2.05 Å,0.00
2,H10-N1-C2-O3 -169°; N1-C2-C4-C5 -102°; C2-C4-C5-C6 118°; C5-C6-C7-C8 -84°; C6-C7-C8-O9 100°; hydrogen bond N1-H···O9 2.10 Å,1.17
3,H10-N1-C2-O3 2°; N1-C2-C4-C5 103°; C2-C4-C5-C6 82°; C5-C6-C7-C8 -108°; C6-C7-C8-O9 -107°,9.81
4,H10-N1-C2-O3 -179°; N1-C2-C4-C5 -110°; C2-C4-C5-C6 -85°; C5-C6-C7-C8 109°; C6-C7-C8-O9 111°,9.82

**CN(C)/C=C\C(=O)CCF**

conformer,shape,ΔE (kJ/mol)
1,C1-N2-C4-C5 -168°; C4-C5-C6-O7 14°; C5-C6-C8-C9 137°; C6-C8-C9-F10 -67°,0.00
2,C1-N2-C4-C5 16°; C4-C5-C6-O7 11°; C5-C6-C8-C9 -174°; C6-C8-C9-F10 -180°,0.17
3,C1-N2-C4-C5 16°; C4-C5-C6-O7 10°; C5-C6-C8-C9 -130°; C6-C8-C9-F10 71°,1.09
4,C1-N2-C4-C5 -168°; C4-C5-C6-O7 18°; C5-C6-C8-C9 62°; C6-C8-C9-F10 58°,3.48
5,C1-N2-C4-C5 -178°; C4-C5-C6-O7 -156°; C5-C6-C8-C9 -151°; C6-C8-C9-F10 73°,17.00

**CCc1cccc2ccc(CO)cc12**

conformer,shape,ΔE (kJ/mol)
1,C1-C2-C3-C4 100°; C9-C10-C11-O12 -59°; C10-C11-O12-H27 -54°,0.00
2,C1-C2-C3-C4 101°; C9-C10-C11-O12 -179°; C10-C11-O12-H27 179°,3.46
3,C1-C2-C3-C4 100°; C9-C10-C11-O12 -51°; C10-C11-O12-H27 170°,5.32
4,C1-C2-C3-C4 -1°; C9-C10-C11-O12 -180°; C10-C11-O12-H27 -179°,5.69
5,C1-C2-C3-C4 0°; C9-C10-C11-O12 89°; C10-C11-O12-H27 -48°,5.77

**O=C/C=C/c1cccc(CCl)c1**

conformer,shape,ΔE (kJ/mol)
1,O1-C2-C3-C4 -180°; C3-C4-C5-C6 -1°; C8-C9-C10-Cl11 90°,0.00
2,O1-C2-C3-C4 179°; C3-C4-C5-C6 178°; C8-C9-C10-Cl11 82°,0.03
3,O1-C2-C3-C4 1°; C3-C4-C5-C6 179°; C8-C9-C10-Cl11 84°,8.08
4,O1-C2-C3-C4 -1°; C3-C4-C5-C6 2°; C8-C9-C10-Cl11 92°,8.28

**CN(C)[C@@H]1C[C@@H](C(=O)O)C[C@@H](Cl)[C@@]1(N(C)CO)S(C)(=O)=O**

conformer,shape,ΔE (kJ/mol)
1,C1-N2-C4-C5 58°; C5-C6-C7-O8 120°; C6-C7-O9-H32 180°; C11-C13-N14-C15 19°; C13-N14-C16-O17 115°; N2 on C4 axial; C7 on C6 equatorial; Cl12 on C11 equatorial; N14 on C13 equatorial; S18 on C13 axial; hydrogen bond O17-H···N2 1.99 Å,0.00
2,C1-N2-C4-C5 -83°; C5-C6-C7-O8 -147°; C6-C7-O9-H32 177°; C11-C13-N14-C15 -32°; C13-N14-C16-O17 -138°; N2 on C4 axial; C7 on C6 equatorial; Cl12 on C11 equatorial; N14 on C13 equatorial; S18 on C13 axial,9.81
3,C1-N2-C4-C5 35°; C5-C6-C7-O8 -113°; C6-C7-O9-H32 1°; C11-C13-N14-C15 -169°; C13-N14-C16-O17 141°; N2 on C4 axial; C7 on C6 equatorial; Cl12 on C11 equatorial; N14 on C13 equatorial; S18 on C13 axial; hydrogen bond O9-H···O21 1.92 Å,10.22
4,C1-N2-C4-C5 63°; C5-C6-C7-O8 30°; C6-C7-O9-H32 -177°; C11-C13-N14-C15 31°; C13-N14-C16-O17 123°; N2 on C4 axial; C7 on C6 equatorial; Cl12 on C11 equatorial; N14 on C13 equatorial; S18 on C13 axial; hydrogen bond O17-H···N2 2.09 Å,12.60
5,C1-N2-C4-C5 -88°; C5-C6-C7-O8 -4°; C6-C7-O9-H32 -3°; C11-C13-N14-C15 -168°; C13-N14-C16-O17 -67°; N2 on C4 axial; C7 on C6 equatorial; Cl12 on C11 equatorial; N14 on C13 equatorial; S18 on C13 axial; hydrogen bond O17-H···N2 1.85 Å,13.12

**CN(C)[C@@H]1C[C@H](C(=O)O)C[C@@H](Cl)[C@@]1(N(C)CO)S(C)(=O)=O**

conformer,shape,ΔE (kJ/mol)
1,C1-N2-C4-C5 -115°; C5-C6-C7-O8 -110°; C6-C7-O9-H32 -179°; C11-C13-N14-C15 -163°; C13-N14-C16-O17 86°; N2 on C4 equatorial; C7 on C6 equatorial; Cl12 on C11 axial; N14 on C13 axial; S18 on C13 equatorial; hydrogen bond O17-H···O20 1.95 Å,0.00
2,C1-N2-C4-C5 9°; C5-C6-C7-O8 -13°; C6-C7-O9-H32 178°; C11-C13-N14-C15 -148°; C13-N14-C16-O17 -101°; N2 on C4 equatorial; C7 on C6 equatorial; Cl12 on C11 axial; N14 on C13 axial; S18 on C13 equatorial,19.46
3,C1-N2-C4-C5 -138°; C5-C6-C7-O8 -3°; C6-C7-O9-H32 180°; C11-C13-N14-C15 -164°; C13-N14-C16-O17 96°; N2 on C4 equatorial; C7 on C6 equatorial; Cl12 on C11 axial; N14 on C13 axial; S18 on C13 equatorial; hydrogen bond O17-H···O20 1.97 Å,25.39
4,C1-N2-C4-C5 18°; C5-C6-C7-O8 94°; C6-C7-O9-H32 177°; C11-C13-N14-C15 44°; C13-N14-C16-O17 139°; N2 on C4 equatorial; C7 on C6 equatorial; Cl12 on C11 axial; N14 on C13 axial; S18 on C13 equatorial,27.20
5,C1-N2-C4-C5 46°; C5-C6-C7-O8 51°; C6-C7-O9-H32 -177°; C11-C13-N14-C15 -33°; C13-N14-C16-O17 -133°; N2 on C4 axial; C7 on C6 axial; Cl12 on C11 equatorial; N14 on C13 equatorial; S18 on C13 axial,35.07